## Conformers, computed (gas phase, atoms numbered as in the SMILES, hydrogens last, from a machine-learned potential, ±0.1 kcal/mol)

### C=C[C@@H](CO)OC/C=C/NC(C)=O

| conformer | shape | energy above the lowest (kcal/mol) |
| --- | --- | --- |
| 1 | C1-C2-C3-C4 120°; C2-C3-C4-O5 180°; C3-C4-O5-H20 -50°; C2-C3-O6-C7 80°; C3-O6-C7-C8 84°; hydrogen bond O5-H···O6 2.25 Å | 0.00 |
| 2 | C1-C2-C3-C4 119°; C2-C3-C4-O5 62°; C3-C4-O5-H20 53°; C2-C3-O6-C7 62°; C3-O6-C7-C8 66° | 0.43 |
| 3 | C1-C2-C3-C4 116°; C2-C3-C4-O5 178°; C3-C4-O5-H20 -46°; C2-C3-O6-C7 75°; C3-O6-C7-C8 -178°; hydrogen bond O5-H···O6 2.22 Å | 0.94 |
| 4 | C1-C2-C3-C4 124°; C2-C3-C4-O5 63°; C3-C4-O5-H20 54°; C2-C3-O6-C7 68°; C3-O6-C7-C8 175° | 1.33 |
| 5 | C1-C2-C3-C4 101°; C2-C3-C4-O5 -66°; C3-C4-O5-H20 55°; C2-C3-O6-C7 150°; C3-O6-C7-C8 -75° | 1.80 |

### C=C[C@@H](CO)OC/C=C\NC(C)=O

| conformer | shape | energy above the lowest (kcal/mol) |
| --- | --- | --- |
| 1 | C1-C2-C3-C4 117°; C2-C3-C4-O5 174°; C3-C4-O5-H20 -69°; C2-C3-O6-C7 70°; C3-O6-C7-C8 157°; hydrogen bond N10-H···O6 2.23 Å | 0.00 |
| 2 | C1-C2-C3-C4 118°; C2-C3-C4-O5 59°; C3-C4-O5-H20 -179°; C2-C3-O6-C7 57°; C3-O6-C7-C8 -98°; hydrogen bond N10-H···O6 2.08 Å | 1.51 |
| 3 | C1-C2-C3-C4 109°; C2-C3-C4-O5 179°; C3-C4-O5-H20 -49°; C2-C3-O6-C7 71°; C3-O6-C7-C8 71°; hydrogen bond O5-H···O6 2.24 Å | 1.74 |
| 4 | C1-C2-C3-C4 -1°; C2-C3-C4-O5 66°; C3-C4-O5-H20 41°; C2-C3-O6-C7 158°; C3-O6-C7-C8 -172°; hydrogen bond N10-H···O6 2.00 Å | 3.01 |

### C=C[C@@H](CO)OC/C=C/O

| conformer | shape | energy above the lowest (kcal/mol) |
| --- | --- | --- |
| 1 | C1-C2-C3-C4 123°; C2-C3-C4-O5 63°; C3-C4-O5-H17 52°; C2-C3-O6-C7 67°; C3-O6-C7-C8 175° | 0.00 |
| 2 | C1-C2-C3-C4 118°; C2-C3-C4-O5 179°; C3-C4-O5-H17 -49°; C2-C3-O6-C7 79°; C3-O6-C7-C8 81°; hydrogen bond O5-H···O6 2.24 Å | 0.04 |
| 3 | C1-C2-C3-C4 123°; C2-C3-C4-O5 64°; C3-C4-O5-H17 54°; C2-C3-O6-C7 70°; C3-O6-C7-C8 -175° | 0.21 |
| 4 | C1-C2-C3-C4 118°; C2-C3-C4-O5 64°; C3-C4-O5-H17 45°; C2-C3-O6-C7 150°; C3-O6-C7-C8 -73°; hydrogen bond O5-H···O6 2.25 Å | 1.53 |
| 5 | C1-C2-C3-C4 109°; C2-C3-C4-O5 177°; C3-C4-O5-H17 -52°; C2-C3-O6-C7 96°; C3-O6-C7-C8 -64° | 1.73 |

### C=C[C@@H](CO)OC/C=C\O

| conformer | shape | energy above the lowest (kcal/mol) |
| --- | --- | --- |
| 1 | C1-C2-C3-C4 119°; C2-C3-C4-O5 -179°; C3-C4-O5-H17 -52°; C2-C3-O6-C7 75°; C3-O6-C7-C8 -175°; hydrogen bond O10-H···O6 1.86 Å | 0.00 |
| 2 | C1-C2-C3-C4 107°; C2-C3-C4-O5 -64°; C3-C4-O5-H17 56°; C2-C3-O6-C7 69°; C3-O6-C7-C8 71°; hydrogen bond O10-H···O6 1.91 Å | 0.89 |
| 3 | C1-C2-C3-C4 123°; C2-C3-C4-O5 60°; C3-C4-O5-H17 55°; C2-C3-O6-C7 63°; C3-O6-C7-C8 174°; hydrogen bond O10-H···O6 1.87 Å | 0.94 |
| 4 | C1-C2-C3-C4 12°; C2-C3-C4-O5 180°; C3-C4-O5-H17 -54°; C2-C3-O6-C7 87°; C3-O6-C7-C8 -175°; hydrogen bond O10-H···O6 1.87 Å | 2.36 |
| 5 | C1-C2-C3-C4 103°; C2-C3-C4-O5 -65°; C3-C4-O5-H17 56°; C2-C3-O6-C7 166°; C3-O6-C7-C8 -163°; hydrogen bond O10-H···O6 1.84 Å | 2.73 |

### C=C[C@@H](CO)OC/C=C/OC(F)(F)F

| conformer | shape | energy above the lowest (kcal/mol) |
| --- | --- | --- |
| 1 | C1-C2-C3-C4 119°; C2-C3-C4-O5 -180°; C3-C4-O5-H21 -51°; C2-C3-O6-C7 74°; C3-O6-C7-C8 -179° | 0.00 |
| 2 | C1-C2-C3-C4 118°; C2-C3-C4-O5 179°; C3-C4-O5-H21 -51°; C2-C3-O6-C7 77°; C3-O6-C7-C8 -175° | 0.01 |
| 3 | C1-C2-C3-C4 120°; C2-C3-C4-O5 -180°; C3-C4-O5-H21 -51°; C2-C3-O6-C7 77°; C3-O6-C7-C8 82° | 0.97 |
| 4 | C1-C2-C3-C4 114°; C2-C3-C4-O5 179°; C3-C4-O5-H21 -51°; C2-C3-O6-C7 75°; C3-O6-C7-C8 -91° | 1.40 |
| 5 | C1-C2-C3-C4 118°; C2-C3-C4-O5 176°; C3-C4-O5-H21 -61°; C2-C3-O6-C7 73°; C3-O6-C7-C8 82° | 1.47 |

### C=C[C@@H](CO)OC/C=C\OC(F)(F)F

| conformer | shape | energy above the lowest (kcal/mol) |
| --- | --- | --- |
| 1 | C1-C2-C3-C4 -103°; C2-C3-C4-O5 -176°; C3-C4-O5-H21 -53°; C2-C3-O6-C7 80°; C3-O6-C7-C8 -178° | 0.00 |
| 2 | C1-C2-C3-C4 125°; C2-C3-C4-O5 62°; C3-C4-O5-H21 53°; C2-C3-O6-C7 68°; C3-O6-C7-C8 -179° | 0.48 |
| 3 | C1-C2-C3-C4 120°; C2-C3-C4-O5 180°; C3-C4-O5-H21 -48°; C2-C3-O6-C7 77°; C3-O6-C7-C8 68°; hydrogen bond O5-H···O6 2.23 Å | 0.58 |
| 4 | C1-C2-C3-C4 123°; C2-C3-C4-O5 64°; C3-C4-O5-H21 53°; C2-C3-O6-C7 65°; C3-O6-C7-C8 -172° | 2.65 |
| 5 | C1-C2-C3-C4 99°; C2-C3-C4-O5 -67°; C3-C4-O5-H21 57°; C2-C3-O6-C7 156°; C3-O6-C7-C8 -180° | 2.71 |